# Isomers, computed (isolated molecules, 298.15 K, ±0.2 kcal/mol)

## C6H14N2O2S

isomer,relative enthalpy (kcal/mol)
CN(/C=C\CN)CS(C)(=O)=O,3.3
CN(/C=C/CN)CS(C)(=O)=O,0.0

## C7H12O3

isomer,relative enthalpy (kcal/mol)
C=C[C@@H](COC)O/C=C/O,6.7
C=C[C@@H](COC)O/C=C\O,0.0

## C11H13NO3

isomer,relative enthalpy (kcal/mol)
Nc1ccc(CO/C=C\CC(=O)O)cc1,0.0
Nc1ccc(CO/C=C/CC(=O)O)cc1,0.0

## C12H17N3O5S

isomer,relative enthalpy (kcal/mol)
NS(=O)(=O)[C@@H]1C[C@@H]2CCC[C@H]2C[C@H]1OC(=O)c1ncon1,0.0
NS(=O)(=O)[C@@H]1C[C@@H]2CCC[C@@H]2C[C@H]1OC(=O)c1ncon1,0.3
NS(=O)(=O)[C@@H]1C[C@@H]2CCC[C@H]2C[C@@H]1OC(=O)c1ncon1,0.0
NS(=O)(=O)[C@@H]1C[C@H]2CCC[C@@H]2C[C@@H]1OC(=O)c1ncon1,1.9